Proton affinities, computed (isolated molecules, 298.15 K, ±1.8 kJ/mol)

CN1CCC(N)C1

ion formed	atom	proton affinity (kJ/mol)
C[NH+]1CCC(N)C1	N	988
CN1CCC([NH3+])C1	N	948

CN1CCC(O)C1

ion formed	atom	proton affinity (kJ/mol)
C[NH+]1CCC(O)C1	N	967

CN1CCC(S)C1

ion formed	atom	proton affinity (kJ/mol)
C[NH+]1CCC(S)C1	N	962

CN1CCCC1

ion formed	atom	proton affinity (kJ/mol)
C[NH+]1CCCC1	N	962